## Conformers, calculated (gas phase, atoms numbered as in the SMILES, hydrogens last, machine-learned potential, ±0.1 kcal/mol)

### CN(C)C(=O)CCC(=O)CC(=O)O

| conformer | shape | ΔE (kcal/mol) |
| --- | --- | --- |
| 1 | C1-N2-C4-O5 -3°; N2-C4-C6-C7 179°; C4-C6-C7-C8 62°; C6-C7-C8-O9 39°; C7-C8-C10-C11 -164°; hydrogen bond O13-H···O9 1.73 Å | 0.00 |
| 2 | C1-N2-C4-O5 -5°; N2-C4-C6-C7 -180°; C4-C6-C7-C8 63°; C6-C7-C8-O9 43°; C7-C8-C10-C11 -58° | 0.80 |
| 3 | C1-N2-C4-O5 -173°; N2-C4-C6-C7 179°; C4-C6-C7-C8 64°; C6-C7-C8-O9 44°; C7-C8-C10-C11 -59° | 0.80 |
| 4 | C1-N2-C4-O5 -172°; N2-C4-C6-C7 -179°; C4-C6-C7-C8 65°; C6-C7-C8-O9 38°; C7-C8-C10-C11 -169° | 1.88 |

### CN(C)C(=O)CCC(=O)CF

| conformer | shape | ΔE (kcal/mol) |
| --- | --- | --- |
| 1 | C1-N2-C4-O5 3°; N2-C4-C6-C7 -179°; C4-C6-C7-C8 -63°; C6-C7-C8-O9 -36°; C7-C8-C10-F11 24° | 0.00 |
| 2 | C1-N2-C4-O5 4°; N2-C4-C6-C7 180°; C4-C6-C7-C8 -66°; C6-C7-C8-O9 -43°; C7-C8-C10-F11 173° | 0.87 |
| 3 | C1-N2-C4-O5 -170°; N2-C4-C6-C7 -178°; C4-C6-C7-C8 64°; C6-C7-C8-O9 43°; C7-C8-C10-F11 -175° | 0.89 |
| 4 | C1-N2-C4-O5 -172°; N2-C4-C6-C7 -179°; C4-C6-C7-C8 -173°; C6-C7-C8-O9 2°; C7-C8-C10-F11 4° | 1.78 |
| 5 | C1-N2-C4-O5 -180°; N2-C4-C6-C7 169°; C4-C6-C7-C8 46°; C6-C7-C8-O9 -143°; C7-C8-C10-F11 8° | 2.69 |

### CN(C)C(=O)CCC(=O)P(C)C

| conformer | shape | ΔE (kcal/mol) |
| --- | --- | --- |
| 1 | C1-N2-C4-O5 7°; N2-C4-C6-C7 175°; C4-C6-C7-C8 -65°; C6-C7-C8-O9 -30°; C7-C8-P10-C11 -156° | 0.00 |
| 2 | C1-N2-C4-O5 -4°; N2-C4-C6-C7 -176°; C4-C6-C7-C8 65°; C6-C7-C8-O9 30°; C7-C8-P10-C11 56° | 0.02 |
| 3 | C1-N2-C4-O5 179°; N2-C4-C6-C7 177°; C4-C6-C7-C8 -66°; C6-C7-C8-O9 -30°; C7-C8-P10-C11 -55° | 0.06 |

### CN(C)C(=O)CCC(=O)S(C)(=O)=O

| conformer | shape | ΔE (kcal/mol) |
| --- | --- | --- |
| 1 | C1-N2-C4-O5 -168°; N2-C4-C6-C7 178°; C4-C6-C7-C8 40°; C6-C7-C8-O9 -142°; C7-C8-S10-C11 -147° | 0.00 |
| 2 | C1-N2-C4-O5 -10°; N2-C4-C6-C7 -174°; C4-C6-C7-C8 53°; C6-C7-C8-O9 -146°; C7-C8-S10-C11 175° | 0.04 |
| 3 | C1-N2-C4-O5 0°; N2-C4-C6-C7 172°; C4-C6-C7-C8 57°; C6-C7-C8-O9 45°; C7-C8-S10-C11 134° | 0.32 |
| 4 | C1-N2-C4-O5 -4°; N2-C4-C6-C7 173°; C4-C6-C7-C8 57°; C6-C7-C8-O9 45°; C7-C8-S10-C11 134° | 0.35 |
| 5 | C1-N2-C4-O5 -159°; N2-C4-C6-C7 -95°; C4-C6-C7-C8 -53°; C6-C7-C8-O9 -80°; C7-C8-S10-C11 -141° | 0.70 |

### CN(C)C(=O)CCC(=O)[SiH3]

| conformer | shape | ΔE (kcal/mol) |
| --- | --- | --- |
| 1 | C1-N2-C4-O5 -1°; N2-C4-C6-C7 176°; C4-C6-C7-C8 61°; C6-C7-C8-O9 61° | 0.00 |
| 2 | C1-N2-C4-O5 -171°; N2-C4-C6-C7 176°; C4-C6-C7-C8 61°; C6-C7-C8-O9 60° | 0.01 |
| 3 | C1-N2-C4-O5 -3°; N2-C4-C6-C7 -176°; C4-C6-C7-C8 -61°; C6-C7-C8-O9 -62° | 0.01 |
| 4 | C1-N2-C4-O5 -6°; N2-C4-C6-C7 -177°; C4-C6-C7-C8 65°; C6-C7-C8-O9 31° | 0.98 |

### CN(C)C(=O)CCC(=O)c1ccc(F)cc1

| conformer | shape | ΔE (kcal/mol) |
| --- | --- | --- |
| 1 | C1-N2-C4-O5 -8°; N2-C4-C6-C7 -167°; C4-C6-C7-C8 69°; C6-C7-C8-O9 11°; C7-C8-C10-C11 179° | 0.00 |
| 2 | C1-N2-C4-O5 7°; N2-C4-C6-C7 170°; C4-C6-C7-C8 -69°; C6-C7-C8-O9 -15°; C7-C8-C10-C11 -179° | 0.03 |
| 3 | C1-N2-C4-O5 7°; N2-C4-C6-C7 175°; C4-C6-C7-C8 -68°; C6-C7-C8-O9 -43°; C7-C8-C10-C11 150° | 0.20 |
| 4 | C1-N2-C4-O5 177°; N2-C4-C6-C7 -180°; C4-C6-C7-C8 180°; C6-C7-C8-O9 1°; C7-C8-C10-C11 -179° | 0.31 |
| 5 | C1-N2-C4-O5 6°; N2-C4-C6-C7 -179°; C4-C6-C7-C8 -179°; C6-C7-C8-O9 0°; C7-C8-C10-C11 0° | 0.34 |